Calculated tautomeric equilibria (isolated molecules, 298.15 K, machine-learned potential, ±3 kJ/mol):

tautomer A: tautomer B | ΔH (A to B) (kJ/mol) | ΔG (A to B) (kJ/mol) | B at equilibrium (%)
CP(C)C1CCNC1CN1CCc2n[nH]cc21: CP(C)C1CCNC1CN1CCc2[nH]ncc21 | 13.9 | 14.6 | <1
CP(C)C1CNCC1C=C(N)O: CP(C)C1CNCC1CC(N)=O | -102.7 | -98.4 | >99
CP(C)C1CNCC1CC(=N)O: CP(C)C1CNCC1CC(N)=O | -54.1 | -53.1 | >99
CP(C)C1COCC1=[N+]([O-])O: CP(C)C1COCC1[N+](=O)[O-] | -41.7 | -42.2 | >99
CP(C)C1NCCCC1CN=O: CP(C)C1NCCCC1C=NO | -66.1 | -63.3 | >99
CP(C)C=C(O)c1cnncn1: CP(C)CC(=O)c1cnncn1 | -22.4 | -21.5 | >99
CP(C)CN(c1cccnc1)C(C)(Br)C1CCC(=[N+]([O-])O)C1: CP(C)CN(c1cccnc1)C(C)(Br)C1CCC([N+](=O)[O-])C1 | -48.1 | -47.7 | >99
CP(C)COC#CC(N=O)=C1NN=NN1: CP(C)COC#CC(=NO)c1nnn[nH]1 | -71.7 | -74.9 | >99
CP(C)COC#CC(N=O)=C1N=NNN1: CP(C)COC#CC(=NO)c1nnn[nH]1 | -199.2 | -197.1 | >99
CP(C)COC#CC(NO)=C1N=NN=N1: CP(C)COC#CC(=NO)c1nnn[nH]1 | -63.7 | -64.8 | >99
CP(C)COC#CC(N=O)c1nn[nH]n1: CP(C)COC#CC(=NO)c1nnn[nH]1 | -95.9 | -93.1 | >99
CP(C)COC(=O)C1=CNC(=CO)C(S(C)(=O)=O)=C1N=N: CP(C)COC(=O)c1cnc(C=O)c(S(C)(=O)=O)c1NN | -128.2 | -127.6 | >99
CP(C)COC(=O)C1C=NC(C=O)C(S(C)(=O)=O)=C1N=N: CP(C)COC(=O)c1cnc(C=O)c(S(C)(=O)=O)c1NN | -130.8 | -125.1 | >99
CP(C)COC(=O)C1=CNC(C=O)C(S(C)(=O)=O)=C1N=N: CP(C)COC(=O)c1cnc(C=O)c(S(C)(=O)=O)c1NN | -124.8 | -116.0 | >99